Relaxed molecules, computed positions (Å). Atoms in no particular order

atom  x (Å)   y (Å)   z (Å)
C1    1.032   0.546   -1.014
H2    -0.806  -0.386  -0.403
C3    -2.467  1.632   -1.440
H4    -1.642  1.486   0.974
C5    0.837   -1.641  2.917
H6    0.753   -2.700  3.132
O7    -0.031  -2.220  0.753
H8    1.742   1.268   -0.601
O9    -1.341  2.296   -0.903
H10   -2.844  2.252   -2.248
H11   0.260   -1.060  3.632
H12   0.410   -2.119  -1.204
H13   2.532   -0.543  -2.089
C14   -0.838  1.678   0.254
H15   -0.135  2.379   0.703
O16   0.379   -0.061  1.252
H17   0.618   0.976   -1.926
C18   -0.112  0.370   -0.039
C19   0.344   -1.372  1.527
H20   1.875   -1.325  2.997
C21   1.754   -0.749  -1.354
H22   2.248   -1.155  -0.466
O23   0.894   -1.712  -1.929
H24   -2.213  0.649   -1.842
H25   -3.247  1.514   -0.682

Bonds of each atom but hydrogen, with their lengths:
C1: H8 1.094, H17 1.090, C18 1.513, C21 1.521
C3: O9 1.413, H10 1.086, H24 1.092, H25 1.094
C5: H6 1.084, H11 1.087, C19 1.499, H20 1.088
O7: C19 1.208
O9: C3 1.413, C14 1.405
C14: H4 1.096, O9 1.405, H15 1.090, C18 1.524
O16: C18 1.447, C19 1.340
C18: C1 1.513, H2 1.089, C14 1.524, O16 1.447
C19: C5 1.499, O7 1.208, O16 1.340
C21: C1 1.521, H13 1.090, H22 1.094, O23 1.413
O23: H12 0.962, C21 1.413

Double bond: O7=C19

SMILES: COC[C@@H](CCO)OC(C)=O

Atoms in the order of the SMILES: C3, O9, C14, C18, C1, C21, O23, O16, C19, C5, O7

atom  x (Å)   y (Å)   z (Å)
H1    1.458   2.027   -3.235
H2    -1.555  1.696   0.673
N3    -0.316  0.800   3.187
F4    0.134   -4.289  2.330
F5    -0.174  -4.081  0.207
C6    -1.205  2.622   -1.221
H7    2.091   -1.026  1.475
C8    -0.342  2.694   -2.299
C9    -0.189  -1.349  0.503
H10   0.125   -1.676  -0.488
O11   0.219   -2.307  1.487
C12   -0.901  1.748   -0.186
H13   1.997   0.458   -1.370
O14   1.933   -0.282  0.883
F15   -0.626  3.539   -3.300
H16   -1.267  -1.204  0.537
C17   1.099   1.056   -1.339
F18   -1.693  -3.433  1.574
C19   0.808   1.931   -2.379
H20   -2.086  3.246   -1.196
C21   0.545   -0.054  0.842
C22   0.070   0.434   2.161
C23   0.247   0.962   -0.242
C24   -0.374  -3.510  1.398

Bonds of each atom but hydrogen, with their lengths:
N3: C22 1.156
F4: C24 1.317
F5: C24 1.336
C6: C8 1.383, C12 1.388, H20 1.080
C8: C6 1.383, F15 1.340, C19 1.382
C9: H10 1.090, O11 1.433, H16 1.088, C21 1.527
O11: C9 1.433, C24 1.344
C12: H2 1.081, C6 1.388, C23 1.392
O14: H7 0.964, C21 1.407
F15: C8 1.340
C17: H13 1.079, C19 1.390, C23 1.392
F18: C24 1.333
C19: H1 1.079, C8 1.382, C17 1.390
C21: C9 1.527, O14 1.407, C22 1.484, C23 1.515
C22: N3 1.156, C21 1.484
C23: C12 1.392, C17 1.392, C21 1.515
C24: F4 1.317, F5 1.336, O11 1.344, F18 1.333

Triple bond: N3#C22
Aromatic bonds: C6:C8, C6:C12, C8:C19, C12:C23, C17:C19, C17:C23

SMILES: N#C[C@@](O)(COC(F)(F)F)c1ccc(F)cc1

Atoms in the order of the SMILES: N3, C22, C21, O14, C9, O11, C24, F4, F18, F5, C23, C17, C19, C8, F15, C6, C12

atom  x (Å)   y (Å)   z (Å)
H1    -0.540  -2.544  0.713
H2    -1.823  -1.375  -1.028
H3    3.697   -2.175  4.403
C4    1.061   0.434   0.759
C5    0.345   1.106   -0.223
C6    -0.291  -1.525  0.454
C7    -1.011  -0.865  -0.526
C8    -2.443  2.612   -3.443
H9    -2.186  0.454   -2.279
H10   3.399   -3.714  3.598
C11   2.150   -2.135  2.976
C12   0.762   -0.884  1.113
H13   -2.097  3.445   -4.046
H14   -2.640  1.753   -4.083
C15   -1.403  2.318   -2.389
N16   -1.478  1.046   -1.882
H17   -3.375  2.900   -2.957
C18   2.921   -2.825  4.005
H19   1.873   0.941   1.262
O20   -0.598  3.149   -2.020
C21   -0.702  0.453   -0.873
C22   1.513   -1.561  2.125
H23   0.588   2.121   -0.486
H24   2.278   -3.131  4.828

Bonds of each atom but hydrogen, with their lengths:
C4: C5 1.389, C12 1.397, H19 1.081
C5: C4 1.389, C21 1.395, H23 1.076
C6: H1 1.080, C7 1.384, C12 1.398
C7: H2 1.082, C6 1.384, C21 1.398
C8: H13 1.085, H14 1.089, C15 1.510, H17 1.090
C11: C18 1.459, C22 1.208
C12: C4 1.397, C6 1.398, C22 1.431
C15: C8 1.510, N16 1.371, O20 1.214
N16: H9 1.005, C15 1.371, C21 1.404
C18: H3 1.088, H10 1.088, C11 1.459, H24 1.088
O20: C15 1.214
C21: C5 1.395, C7 1.398, N16 1.404
C22: C11 1.208, C12 1.431

Double bond: C15=O20
Triple bond: C11#C22
Aromatic bonds: C4:C5, C4:C12, C5:C21, C6:C7, C6:C12, C7:C21

SMILES: CC#Cc1ccc(NC(C)=O)cc1

Atoms in the order of the SMILES: C18, C11, C22, C12, C6, C7, C21, N16, C15, C8, O20, C5, C4